Computed conformers of COC(=O)/C=C\C#N (gas phase, atoms numbered as in the SMILES, hydrogens last, from a machine-learned potential, ±0.004 eV)

conformer: shape | relative energy (eV)
1: C1-O2-C3-O4 0°; O2-C3-C5-C6 1° | 0.000
2: C1-O2-C3-O4 0°; O2-C3-C5-C6 180° | 0.002